Calculated isomers (gas phase, 298.15 K)

C11H18 (±0.2 kcal/mol):

isomer: enthalpy above the lowest of these (kcal/mol)
- C=C(C)[C@@H]1C=CCC[C@H]1CC: 0.0
- C=C(C)[C@@H]1C=CCC[C@@H]1CC: 1.8

C8H10OS (±0.2 kcal/mol):

- CC(=O)[C@H]1C=C[C@@H](S)C=C1: 0.0
- CC(=O)[C@H]1C=C[C@H](S)C=C1: 0.1

C9H14O4 (±0.2 kcal/mol):

- C=CO[C@@H](/C=C/CCO)CC(=O)O: 0.0
- C=CO[C@@H](/C=C\CCO)CC(=O)O: 1.0

C7H13NO4S (±0.2 kcal/mol):

- CS(=O)(=O)[C@H]1CC[C@@H]([N+](=O)[O-])CC1: 0.9
- CS(=O)(=O)[C@H]1CC[C@H]([N+](=O)[O-])CC1: 0.0

C8H10F2 (±0.2 kcal/mol):

- C=C/C=C/[C@@H]1C[C@H]1C(F)F: 0.0
- C=C/C=C\[C@@H]1C[C@@H]1C(F)F: 1.9
- C=C/C=C\[C@@H]1C[C@H]1C(F)F: 1.2
- C=C/C=C/[C@@H]1C[C@@H]1C(F)F: 0.3

C15H16O (±0.3 kcal/mol):

- CC(=O)/C=C/C=C/C=C\c1ccc(C)cc1: 2.5
- CC(=O)/C=C/C=C\C=C\c1ccc(C)cc1: 1.6
- CC(=O)/C=C/C=C/C=C/c1ccc(C)cc1: 0.0
- CC(=O)/C=C/C=C\C=C/c1ccc(C)cc1: 4.2

C10H13NO2 (±0.6 kcal/mol):

- COC(=O)c1cnccc1C(C)C: 2.2
- C#CC[C@@H](/C=C\NC(C)=O)OC=C: 67.3
- O=C(O)Cc1ccc(C2CCC2)[nH]1: 10.7
- COCNc1cccc(C(C)=O)c1: 16.3
- CC/C(=N\O)c1ccc(OC)cc1: 47.3
- CC(=O)N(C)COc1ccccc1: 7.4
- CC(=O)/C=C/C=C/C=C/NC(C)=O: 21.4
- COC(=O)c1cncc(C(C)C)c1: 0.0

C6H7F3N2O (±0.5 kcal/mol):

- N#CCCN(C=O)CC(F)(F)F: 0.0
- C#CCNC(=O)NCC(F)(F)F: 25.3